## Reaction enthalpies from bond strengths, computed (gas phase, 298.15 K, bond dissociation enthalpies in kcal/mol, ±0.5 kcal/mol)

C=CS(=O)(=O)CCO + ammonia, N → C=CS(N)(=O)=O + ethanol, CCO
Broken: S-C in C=CS(=O)(=O)CCO 74.0, N-H in ammonia, N 107.2
Formed: S-N in C=CS(N)(=O)=O 77.8, C-H in ethanol, CCO 101.9
ΔH = 181.2 - 179.7 = 1.5 kcal/mol

CN(C)CF + hydrogen chloride, Cl → CN(C)CCl + hydrogen fluoride, F
Broken: C-F in CN(C)CF 111.1, Cl-H in hydrogen chloride, Cl 103.0
Formed: C-Cl in CN(C)CCl 81.9, F-H in hydrogen fluoride, F 136.3
ΔH = 214.1 - 218.2 = -4.1 kcal/mol

CCCBOC(C)=O + chlorine, ClCl → chloroethane, CCCl + CC(=O)OBCCl
Broken: C-C in CCCBOC(C)=O 81.6, Cl-Cl in chlorine, ClCl 57.8
Formed: C-Cl in chloroethane, CCCl 84.7, C-Cl in CC(=O)OBCCl 75.7
ΔH = 139.4 - 160.4 = -21.0 kcal/mol

COC1COC(F)C1 + hydrogen fluoride, F → fluorine, FF + COC1CCOC1
Broken: F-C in COC1COC(F)C1 117.7, F-H in hydrogen fluoride, F 136.3
Formed: F-F in fluorine, FF 38.3, C-H in COC1CCOC1 94.3
ΔH = 254.0 - 132.6 = 121.4 kcal/mol